## Reaction enthalpies from bond strengths (computed, isolated molecules, 298.15 K, bond dissociation enthalpies in kJ/mol, machine-learned potential, ±2 kJ/mol)

C#CCCC(O)(O)CCO + BrBr → C#CCCC(O)(O)Br + OCCBr
Broken: C-C in C#CCCC(O)(O)CCO 384.1, Br-Br in BrBr 192.5
Formed: C-Br in C#CCCC(O)(O)Br 288.7, C-Br in OCCBr 302.7
ΔH = 576.6 - 591.4 = -14.8 kJ/mol